**Geometry of C[N@]1[C@H](Br)[C@H]1CC(=O)c1n[nH]c2ccccc12, C12H12BrN3O, computed (isolated molecules, Å, at the energy minimum)**

Rotational constants (GHz): 1.336, 0.120, 0.112

29
C12H12BrN3O
C -0.732 1.048 4.046
H 1.604 0.566 -1.957
H 1.922 -1.986 -1.936
H -0.090 0.329 -2.317
C 1.055 -1.481 -2.348
O 0.565 -1.208 0.316
N -0.090 2.192 -0.348
H -0.343 -3.719 -1.121
C 0.035 1.064 0.339
H -1.366 2.842 5.058
C -0.045 -3.708 -2.166
H -1.286 4.277 3.047
H 0.230 -1.217 -4.434
C -0.635 2.621 1.796
H -0.651 4.056 0.211
C 0.700 -1.883 -3.726
Br 1.888 -3.070 -4.674
C -0.345 0.456 2.863
H -0.086 -0.590 2.805
C -1.069 2.418 4.109
H 0.953 -4.144 -2.256
C -1.028 3.229 2.994
N -0.490 3.120 0.532
N -0.101 -2.330 -2.623
H -0.744 -4.306 -2.746
C -0.297 1.261 1.714
H -0.780 0.457 4.950
C 0.461 -0.179 -0.323
C 0.764 -0.115 -1.805